Calculated conformers of ON[C@]12CCCCC[C@]13CCCC[C@]3(Cl)[C@@H](N[C@H]1CS1)O2 (isolated molecules, atoms numbered as in the SMILES, hydrogens last, ±0.4 kJ/mol):

conformer	shape	energy above the lowest (kJ/mol)
1	H22-O1-N2-C3 -44°; O1-N2-C3-C4 -62°; C14-C16-N17-C18 -175°; C16-N17-C18-C19 84°; hydrogen bond O1-H···O21 2.13 Å	0.00
2	H22-O1-N2-C3 -46°; O1-N2-C3-C4 -59°; C14-C16-N17-C18 -77°; C16-N17-C18-C19 97°; hydrogen bond O1-H···O21 2.18 Å	0.97
3	H22-O1-N2-C3 130°; O1-N2-C3-C4 65°; C14-C16-N17-C18 -165°; C16-N17-C18-C19 -24°; C8 on C9 axial; C3 on C9 equatorial; Cl15 on C14 equatorial; C16 on C14 axial	2.16
4	H22-O1-N2-C3 124°; O1-N2-C3-C4 -57°; C14-C16-N17-C18 -77°; C16-N17-C18-C19 98°	7.23
5	H22-O1-N2-C3 104°; O1-N2-C3-C4 -163°; C14-C16-N17-C18 -66°; C16-N17-C18-C19 -145°	8.74